## Computed conformers (gas phase, atoms numbered as in the SMILES, hydrogens last, ±0.1 kcal/mol)

### C[C@@]12CCCCC[C@H]1COCC2

{"conformer": "1", "shape": "C1 on C2 axial; C3 on C2 equatorial; C7 on C8 equatorial", "energy_above_the_lowest_kcal_per_mol": 0.00}
{"conformer": "2", "shape": "differs in other angles", "energy_above_the_lowest_kcal_per_mol": 4.22}
{"conformer": "3", "shape": "differs in other angles", "energy_above_the_lowest_kcal_per_mol": 5.72}

### C[C@@]12CCCCOC[C@@H]1[C@H](SCNc1ncccc1Br)CC2

{"conformer": "1", "shape": "C9-C10-S11-C12 80°; C10-S11-C12-N13 -72°; S11-C12-N13-C14 101°; C12-N13-C14-N15 10°", "energy_above_the_lowest_kcal_per_mol": 0.00}
{"conformer": "2", "shape": "C9-C10-S11-C12 74°; C10-S11-C12-N13 65°; S11-C12-N13-C14 -100°; C12-N13-C14-N15 -18°", "energy_above_the_lowest_kcal_per_mol": 1.39}
{"conformer": "3", "shape": "C9-C10-S11-C12 160°; C10-S11-C12-N13 -63°; S11-C12-N13-C14 97°; C12-N13-C14-N15 21°", "energy_above_the_lowest_kcal_per_mol": 2.09}
{"conformer": "4", "shape": "C9-C10-S11-C12 83°; C10-S11-C12-N13 -74°; S11-C12-N13-C14 93°; C12-N13-C14-N15 21°", "energy_above_the_lowest_kcal_per_mol": 2.32}
{"conformer": "5", "shape": "C9-C10-S11-C12 89°; C10-S11-C12-N13 -66°; S11-C12-N13-C14 168°; C12-N13-C14-N15 -6°", "energy_above_the_lowest_kcal_per_mol": 2.40}

### C[C@@]12CCCCOC[C@H]1[C@@H](SCNc1ncccc1Br)CC2

{"conformer": "1", "shape": "C9-C10-S11-C12 -163°; C10-S11-C12-N13 67°; S11-C12-N13-C14 -102°; C12-N13-C14-N15 -16°", "energy_above_the_lowest_kcal_per_mol": 0.00}
{"conformer": "2", "shape": "C9-C10-S11-C12 -93°; C10-S11-C12-N13 -67°; S11-C12-N13-C14 164°; C12-N13-C14-N15 -10°", "energy_above_the_lowest_kcal_per_mol": 0.45}
{"conformer": "3", "shape": "C9-C10-S11-C12 -169°; C10-S11-C12-N13 67°; S11-C12-N13-C14 -104°; C12-N13-C14-N15 -16°", "energy_above_the_lowest_kcal_per_mol": 0.62}
{"conformer": "4", "shape": "C9-C10-S11-C12 -102°; C10-S11-C12-N13 68°; S11-C12-N13-C14 -164°; C12-N13-C14-N15 11°", "energy_above_the_lowest_kcal_per_mol": 1.32}
{"conformer": "5", "shape": "C9-C10-S11-C12 -85°; C10-S11-C12-N13 -65°; S11-C12-N13-C14 162°; C12-N13-C14-N15 -11°", "energy_above_the_lowest_kcal_per_mol": 1.82}

### C[C@@]12CCCN[C@H]1CC[C@@H](OCB(O)O)N2

{"conformer": "1", "shape": "C9-C10-O11-C12 -172°; C10-O11-C12-B13 -176°; O11-C12-B13-O14 -180°; C12-B13-O14-H35 180°; C12-B13-O15-H36 -1°; C1 on C2 axial; N16 on C2 equatorial; C8 on C7 equatorial; C1 on C2 axial; C3 on C2 equatorial; N6 on C7 equatorial; O11 on C10 axial; hydrogen bond O15-H···O11 2.14 Å", "energy_above_the_lowest_kcal_per_mol": 0.00}
{"conformer": "2", "shape": "C9-C10-O11-C12 -80°; C10-O11-C12-B13 -173°; O11-C12-B13-O14 1°; C12-B13-O14-H35 0°; C12-B13-O15-H36 0°; C1 on C2 axial; N16 on C2 equatorial; C8 on C7 equatorial; C1 on C2 axial; C3 on C2 equatorial; N6 on C7 equatorial; O11 on C10 axial; hydrogen bond O14-H···O11 2.12 Å", "energy_above_the_lowest_kcal_per_mol": 2.30}
{"conformer": "3", "shape": "C9-C10-O11-C12 -172°; C10-O11-C12-B13 91°; O11-C12-B13-O14 9°; C12-B13-O14-H35 2°; C12-B13-O15-H36 3°; C1 on C2 axial; N16 on C2 equatorial; C8 on C7 equatorial; C1 on C2 axial; C3 on C2 equatorial; N6 on C7 equatorial; O11 on C10 axial; hydrogen bond O14-H···O11 2.19 Å", "energy_above_the_lowest_kcal_per_mol": 4.04}
{"conformer": "4", "shape": "C9-C10-O11-C12 -171°; C10-O11-C12-B13 -179°; O11-C12-B13-O14 -168°; C12-B13-O14-H35 -177°; C12-B13-O15-H36 180°; C1 on C2 axial; N16 on C2 equatorial; C8 on C7 equatorial; C1 on C2 axial; C3 on C2 equatorial; N6 on C7 equatorial; O11 on C10 axial", "energy_above_the_lowest_kcal_per_mol": 6.80}
{"conformer": "5", "shape": "C9-C10-O11-C12 -80°; C10-O11-C12-B13 -179°; O11-C12-B13-O14 -4°; C12-B13-O14-H35 -180°; C12-B13-O15-H36 179°; C1 on C2 axial; N16 on C2 equatorial; C8 on C7 equatorial; C1 on C2 axial; C3 on C2 equatorial; N6 on C7 equatorial; O11 on C10 axial", "energy_above_the_lowest_kcal_per_mol": 7.36}

### C[C@@]12CCCN[C@@H]1CCSC2

{"conformer": "1", "shape": "differs in other angles", "energy_above_the_lowest_kcal_per_mol": 0.00}
{"conformer": "2", "shape": "differs in other angles", "energy_above_the_lowest_kcal_per_mol": 0.18}
{"conformer": "3", "shape": "differs in other angles", "energy_above_the_lowest_kcal_per_mol": 2.40}
{"conformer": "4", "shape": "differs in other angles", "energy_above_the_lowest_kcal_per_mol": 2.46}
{"conformer": "5", "shape": "differs in other angles", "energy_above_the_lowest_kcal_per_mol": 3.26}

### C[C@@]12CCCO[C@H]1[C@@](COC(F)(F)F)(NN)OC2

{"conformer": "1", "shape": "C7-C8-C9-O10 72°; C8-C9-O10-C11 180°; C9-O10-C11-F12 179°; C7-C8-N15-N16 -172°; C8-N15-N16-H32 -73°; C1 on C2 axial; C18 on C2 equatorial; C8 on C7 equatorial", "energy_above_the_lowest_kcal_per_mol": 0.00}
{"conformer": "2", "shape": "C7-C8-C9-O10 179°; C8-C9-O10-C11 -178°; C9-O10-C11-F12 61°; C7-C8-N15-N16 148°; C8-N15-N16-H32 86°; C1 on C2 axial; C18 on C2 equatorial; C8 on C7 equatorial; hydrogen bond N16-H···O17 2.20 Å", "energy_above_the_lowest_kcal_per_mol": 0.13}
{"conformer": "3", "shape": "C7-C8-C9-O10 70°; C8-C9-O10-C11 -128°; C9-O10-C11-F12 -179°; C7-C8-N15-N16 180°; C8-N15-N16-H32 -177°; C1 on C2 axial; C18 on C2 equatorial; C8 on C7 equatorial", "energy_above_the_lowest_kcal_per_mol": 1.69}
{"conformer": "4", "shape": "C7-C8-C9-O10 -55°; C8-C9-O10-C11 -175°; C9-O10-C11-F12 -180°; C7-C8-N15-N16 -180°; C8-N15-N16-H32 -58°; C1 on C2 axial; C18 on C2 equatorial; C8 on C7 equatorial", "energy_above_the_lowest_kcal_per_mol": 1.72}